## Conformers (computed, gas phase, atoms numbered as in the SMILES, hydrogens last, ±0.4 kJ/mol)

### C=C[C@@H](S/C=C/Cc1ccccc1)c1cccs1

conformer: shape | ΔE (kJ/mol)
1: C1-C2-C3-S4 115°; C2-C3-S4-C5 69°; C3-S4-C5-C6 119°; C5-C6-C7-C8 118°; C6-C7-C8-C9 131° | 0.00
2: C1-C2-C3-S4 109°; C2-C3-S4-C5 -61°; C3-S4-C5-C6 -145°; C5-C6-C7-C8 -6°; C6-C7-C8-C9 92° | 2.59
3: C1-C2-C3-S4 115°; C2-C3-S4-C5 66°; C3-S4-C5-C6 84°; C5-C6-C7-C8 117°; C6-C7-C8-C9 89° | 3.87
4: C1-C2-C3-S4 -124°; C2-C3-S4-C5 -176°; C3-S4-C5-C6 76°; C5-C6-C7-C8 108°; C6-C7-C8-C9 114° | 5.26
5: C1-C2-C3-S4 112°; C2-C3-S4-C5 -58°; C3-S4-C5-C6 -123°; C5-C6-C7-C8 -114°; C6-C7-C8-C9 71° | 6.03

### C=C[C@@H](S/C=C\Cc1ccccc1)c1cccs1

1: C1-C2-C3-S4 113°; C2-C3-S4-C5 -63°; C3-S4-C5-C6 -149°; C5-C6-C7-C8 -105°; C6-C7-C8-C9 64° | 0.00
2: C1-C2-C3-S4 114°; C2-C3-S4-C5 -62°; C3-S4-C5-C6 151°; C5-C6-C7-C8 105°; C6-C7-C8-C9 -71° | 1.80
3: C1-C2-C3-S4 -127°; C2-C3-S4-C5 56°; C3-S4-C5-C6 146°; C5-C6-C7-C8 104°; C6-C7-C8-C9 -62° | 1.96
4: C1-C2-C3-S4 -126°; C2-C3-S4-C5 -177°; C3-S4-C5-C6 86°; C5-C6-C7-C8 -84°; C6-C7-C8-C9 141° | 3.59
5: C1-C2-C3-S4 -8°; C2-C3-S4-C5 -68°; C3-S4-C5-C6 -177°; C5-C6-C7-C8 110°; C6-C7-C8-C9 115° | 4.61

### C=C[C@@H](S/C=C\Cl)C(=O)O

1: C1-C2-C3-S4 -120°; C2-C3-S4-C5 60°; C3-S4-C5-C6 -177°; C2-C3-C8-O9 -47°; C3-C8-O10-H17 177° | 0.00
2: C1-C2-C3-S4 109°; C2-C3-S4-C5 62°; C3-S4-C5-C6 -169°; C2-C3-C8-O9 -37°; C3-C8-O10-H17 177° | 0.63
3: C1-C2-C3-S4 13°; C2-C3-S4-C5 63°; C3-S4-C5-C6 -178°; C2-C3-C8-O9 -34°; C3-C8-O10-H17 177° | 2.01
4: C1-C2-C3-S4 116°; C2-C3-S4-C5 -176°; C3-S4-C5-C6 179°; C2-C3-C8-O9 144°; C3-C8-O10-H17 -177° | 2.06

### C=C[C@@H](S/C=C/Cl)C(=O)OC

1: C1-C2-C3-S4 111°; C2-C3-S4-C5 57°; C3-S4-C5-C6 -132°; C2-C3-C8-O9 -40°; C3-C8-O10-C11 176° | 0.00
2: C1-C2-C3-S4 -115°; C2-C3-S4-C5 57°; C3-S4-C5-C6 -135°; C2-C3-C8-O9 -52°; C3-C8-O10-C11 177° | 0.87
3: C1-C2-C3-S4 111°; C2-C3-S4-C5 -70°; C3-S4-C5-C6 -133°; C2-C3-C8-O9 -47°; C3-C8-O10-C11 178° | 3.78
4: C1-C2-C3-S4 114°; C2-C3-S4-C5 -71°; C3-S4-C5-C6 -132°; C2-C3-C8-O9 122°; C3-C8-O10-C11 -179° | 4.73